Distorted molecules: calculated positions (Å) and forces (eV/Å, ±0.009); atoms in the order of the SMILES, hydrogens last

**CO/C(O)=C\C(=O)CNC(C)=O**

Energy above the relaxed shape: 3.414 eV

atom x y z Fx Fy Fz
C1 -3.477 -0.376 0.774 -2.259 -2.461 -5.061
O2 -2.210 0.102 0.468 1.745 1.833 1.947
C3 -1.958 1.368 0.846 0.119 1.842 -2.001
O4 -3.127 2.145 1.059 -1.111 -9.831 -1.511
C5 -0.721 2.021 0.661 -3.748 -6.605 -0.537
C6 0.473 1.390 0.200 3.310 3.398 1.510
O7 1.452 2.225 0.239 -1.247 -2.958 -0.904
C8 0.600 -0.054 -0.137 -2.606 -1.997 -2.128
N9 1.926 -0.486 -0.560 -2.568 10.558 2.948
C10 2.332 -1.600 -0.814 -2.244 -10.676 -2.568
C11 3.708 -1.834 -1.196 1.737 -2.579 0.930
O12 1.483 -2.589 -0.842 2.164 2.090 0.111
H13 -3.444 -1.433 0.239 -0.172 1.611 2.205
H14 -3.989 -0.251 1.708 0.803 -0.170 0.832
H15 -4.118 0.107 0.002 -0.197 0.024 0.830
H16 -2.816 2.910 1.232 2.935 8.555 1.910
H17 -0.689 2.957 0.954 0.477 4.427 1.116
H18 0.239 -0.703 0.681 0.087 0.398 -0.227
H19 -0.259 -0.220 -0.984 2.237 0.049 1.690
H20 2.544 0.276 -0.297 0.478 -0.124 -0.632
H21 3.896 -2.343 -2.135 -0.785 0.572 -0.612
H22 4.320 -0.974 -1.110 0.835 0.617 0.208
H23 4.037 -2.713 -0.558 0.013 1.426 -0.055

Bond to hydrogen, length, relaxed length, force on H away from its neighbour:
C1–H13 1.185 1.083 -2.437
C1–H14 1.072 1.085 0.321
C1–H15 1.114 1.087 -0.452
O4–H16 0.844 0.961 9.230
C5–H17 0.981 1.081 4.571
C8–H18 1.105 1.091 -0.430
C8–H19 1.218 1.090 -2.760
N9–H20 1.016 1.006 0.034
C11–H21 1.085 1.087 0.125
C11–H22 1.059 1.088 1.000
C11–H23 1.135 1.088 -1.132

**CC(=O)O[C@@H](F)CCCO**

Energy above the relaxed shape: 8.107 eV

atom x y z Fx Fy Fz
C1 -2.909 0.476 1.074 -9.658 -6.200 2.770
C2 -1.845 1.155 0.655 1.717 11.403 -1.557
O3 -1.839 2.437 0.656 -0.170 -3.203 0.814
O4 -0.933 0.593 0.012 2.127 -7.871 -1.487
C5 0.213 1.076 -0.467 2.872 -5.501 3.124
F6 1.084 1.258 0.975 -1.079 -0.542 -3.609
C7 0.889 0.280 -1.590 9.078 0.076 14.695
C8 1.241 -1.249 -0.806 -5.515 1.178 -7.993
C9 1.902 -1.386 0.488 -1.852 -5.580 -2.186
O10 3.164 -0.862 0.358 -0.764 5.223 2.281
H11 -3.700 1.018 1.696 1.668 -0.004 -1.009
H12 -3.679 -0.092 0.294 2.349 1.847 0.862
H13 -2.807 -0.457 1.664 1.043 0.503 -0.083
H14 -0.090 1.926 -0.630 -0.873 9.959 -1.948
H15 0.377 0.266 -2.336 -5.596 -0.476 -8.866
H16 1.990 0.702 -1.578 -2.402 -0.358 -0.983
H17 1.622 -1.570 -1.817 1.310 -0.838 1.781
H18 0.157 -1.718 -1.059 2.058 0.528 1.948
H19 1.068 -1.190 1.199 1.731 0.509 0.697
H20 1.946 -2.664 0.370 0.446 3.200 1.275
H21 2.904 0.204 0.522 1.511 -3.853 -0.522

Bond to hydrogen, length, relaxed length, force on H away from its neighbour:
C1–H11 1.143 1.083 -1.705
C1–H12 1.234 1.088 -2.860
C1–H13 1.109 1.088 -0.372
C5–H14 0.917 1.087 9.866
C7–H15 0.905 1.091 10.483
C7–H16 1.179 1.091 -2.381
C8–H17 1.127 1.090 -0.916
C8–H18 1.208 1.090 -2.460
C9–H19 1.113 1.091 -0.762
C9–H20 1.284 1.089 -3.286
O10–H21 1.109 0.961 -4.133

**C=C(/C=C/S(C)(=O)=O)[Si](C)(C)C**

Energy above the relaxed shape: 7.061 eV

atom x y z Fx Fy Fz
C1 -2.517 0.562 -0.514 -2.362 -2.959 1.552
C2 -1.220 0.369 -0.084 -5.671 -4.201 1.155
C3 -0.839 -0.948 0.678 -13.194 4.010 -4.616
C4 0.291 -1.126 0.960 10.982 -5.460 4.082
S5 0.619 -2.628 1.957 -6.554 -5.521 -1.692
C6 1.578 -3.988 1.041 -4.775 11.737 -6.040
O7 -0.790 -3.296 2.199 4.498 2.453 -1.009
O8 1.366 -2.302 3.066 2.514 1.778 3.446
Si9 -0.186 1.573 -0.610 5.519 2.169 -2.393
C10 -0.813 2.985 -1.606 -8.473 -4.670 2.778
C11 1.094 0.623 -1.843 2.558 5.384 4.030
C12 0.669 2.373 0.803 3.773 -3.215 -0.339
H13 -3.368 -0.328 -0.208 2.364 2.541 -0.954
H14 -3.010 1.428 -1.048 1.212 -0.985 0.649
H15 -1.578 -1.735 0.896 -0.081 0.779 0.024
H16 1.138 -0.653 0.687 2.486 1.847 -0.471
H17 2.220 -3.374 0.511 3.180 -0.099 -0.172
H18 1.464 -4.833 1.367 0.053 -8.841 4.202
H19 0.823 -3.942 0.137 0.749 -0.728 1.266
H20 -0.163 3.521 -2.024 5.336 4.692 -2.694
H21 -1.622 3.528 -0.942 1.743 -0.550 -1.472
H22 -1.396 2.532 -2.479 0.441 0.576 1.022
H23 1.799 -0.062 -1.415 -0.135 -0.769 -0.110
H24 1.804 1.554 -2.132 -1.241 -1.761 0.604
H25 0.657 0.451 -2.716 -1.882 -1.642 -3.588
H26 1.371 3.083 0.414 0.332 0.664 -0.043
H27 0.108 2.757 1.540 -2.485 1.873 2.217
H28 1.317 1.647 1.455 -0.883 0.898 -1.436

Bond to hydrogen, length, relaxed length, force on H away from its neighbour:
C1–H13 1.269 1.084 -3.598
C1–H14 1.131 1.081 -1.590
C3–H15 1.101 1.088 -0.498
C4–H16 1.008 1.081 3.084
C6–H17 1.034 1.087 2.003
C6–H18 0.913 1.088 9.678
C6–H19 1.179 1.085 -1.479
C10–H20 0.940 1.092 7.559
C10–H21 1.179 1.091 -2.278
C10–H22 1.143 1.091 -1.233
C11–H23 1.072 1.089 0.359
C11–H24 1.206 1.092 -2.235
C11–H25 0.991 1.091 4.274
C12–H26 1.072 1.092 0.673
C12–H27 1.003 1.090 3.737
C12–H28 1.171 1.089 -1.844